**Conformers, calculated (gas phase, atoms numbered as in the SMILES, hydrogens last, ±0.004 eV)**

CS(=O)(=O)C[C@@H]1CCO1

{"conformer": "1", "shape": "C1-S2-C5-C6 -66°; S2-C5-C6-C7 179°", "relative_energy_ev": 0.000}
{"conformer": "2", "shape": "C1-S2-C5-C6 77°; S2-C5-C6-C7 60°", "relative_energy_ev": 0.016}
{"conformer": "3", "shape": "C1-S2-C5-C6 -177°; S2-C5-C6-C7 -76°", "relative_energy_ev": 0.072}
{"conformer": "4", "shape": "C1-S2-C5-C6 -73°; S2-C5-C6-C7 -78°", "relative_energy_ev": 0.078}

C[P@@](COC(F)(F)F)c1ccc(S(N)(=O)=O)cc1

{"conformer": "1", "shape": "C1-P2-C3-O4 51°; P2-C3-O4-C5 177°; C3-O4-C5-F6 60°; C1-P2-C9-C10 -3°; C11-C12-S13-N14 -93°", "relative_energy_ev": 0.000}
{"conformer": "2", "shape": "C1-P2-C3-O4 49°; P2-C3-O4-C5 -178°; C3-O4-C5-F6 -179°; C1-P2-C9-C10 152°; C11-C12-S13-N14 -95°", "relative_energy_ev": 0.006}
{"conformer": "3", "shape": "C1-P2-C3-O4 49°; P2-C3-O4-C5 179°; C3-O4-C5-F6 61°; C1-P2-C9-C10 -33°; C11-C12-S13-N14 85°", "relative_energy_ev": 0.006}
{"conformer": "4", "shape": "C1-P2-C3-O4 49°; P2-C3-O4-C5 176°; C3-O4-C5-F6 -61°; C1-P2-C9-C10 2°; C11-C12-S13-N14 93°", "relative_energy_ev": 0.008}

CCc1cccnc1CC#N

{"conformer": "1", "shape": "C1-C2-C3-C4 -75°; N7-C8-C9-C10 116°", "relative_energy_ev": 0.000}
{"conformer": "2", "shape": "C1-C2-C3-C4 -90°; N7-C8-C9-C10 -107°", "relative_energy_ev": 0.010}
{"conformer": "3", "shape": "C1-C2-C3-C4 3°; N7-C8-C9-C10 112°", "relative_energy_ev": 0.014}

CC(=O)NC[C@@H]1CCCc2cnnnc21

{"conformer": "1", "shape": "C1-C2-N4-C5 -174°; C2-N4-C5-C6 83°; N4-C5-C6-C7 -160°", "relative_energy_ev": 0.000}
{"conformer": "2", "shape": "C1-C2-N4-C5 -172°; C2-N4-C5-C6 80°; N4-C5-C6-C7 -160°", "relative_energy_ev": 0.000}
{"conformer": "3", "shape": "C1-C2-N4-C5 -179°; C2-N4-C5-C6 -97°; N4-C5-C6-C7 71°", "relative_energy_ev": 0.005}
{"conformer": "4", "shape": "C1-C2-N4-C5 177°; C2-N4-C5-C6 98°; N4-C5-C6-C7 -63°", "relative_energy_ev": 0.038}